Distorted molecules: calculated positions (Å) and forces (kJ/mol/Å, ±0.9); atoms in the order of the SMILES, hydrogens last

# CC/C=C/[C@@H](O)C(=O)O

Energy above the relaxed shape: 110.4 kJ/mol

Positions:
C1 0.435 1.308 -2.336
C2 1.481 0.567 -1.622
C3 1.136 0.068 -0.234
C4 0.001 0.176 0.355
C5 -0.331 -0.340 1.691
O6 -0.609 0.731 2.627
C7 -1.408 -1.274 1.654
O8 -2.505 -1.202 2.153
O9 -1.073 -2.462 0.935
H10 -0.559 0.802 -2.471
H11 0.186 2.190 -1.730
H12 0.748 1.726 -3.264
H13 2.417 1.229 -1.441
H14 1.800 -0.221 -2.221
H15 1.934 -0.518 0.211
H16 -0.812 0.762 -0.041
H17 0.613 -0.822 2.044
H18 -1.641 0.454 2.906
H19 -1.816 -3.033 0.891

Forces:
C1 -224.8 138.5 72.4
C2 154.5 134.6 200.3
C3 241.5 -76.0 -202.9
C4 -271.3 109.4 69.7
C5 319.5 164.4 167.6
O6 -416.9 -194.9 18.6
C7 -213.6 -478.0 -109.2
O8 56.2 85.0 9.5
O9 140.2 278.5 77.4
H10 110.0 0.1 3.6
H11 -12.3 -1.5 -8.8
H12 33.6 -5.8 -83.7
H13 -132.4 -81.7 -58.1
H14 76.7 -159.1 -74.8
H15 -4.7 4.1 21.7
H16 -10.4 15.3 -49.5
H17 -83.8 -19.5 -1.8
H18 364.0 136.2 -73.5
H19 -126.5 -49.6 21.7

# OCNC(=S)NF

Energy above the relaxed shape: 89.4 kJ/mol

Positions:
O1 1.325 1.167 1.520
C2 0.657 1.413 0.218
N3 0.371 0.157 -0.419
C4 -0.662 -0.730 -0.003
S5 -1.616 -0.514 1.364
N6 -0.777 -1.915 -0.755
F7 -0.265 -1.810 -1.940
H8 0.624 0.788 2.027
H9 1.343 1.904 -0.366
H10 -0.234 1.875 0.377
H11 0.988 -0.185 -1.179
H12 -1.687 -2.166 -0.759

Forces:
O1 -18.9 97.0 -211.9
C2 158.7 -363.7 268.7
N3 -144.3 -261.3 -80.7
C4 173.1 157.4 18.1
S5 60.5 -4.9 -105.9
N6 220.5 202.5 463.1
F7 132.4 4.2 -393.7
H8 -62.0 -45.1 77.3
H9 130.1 133.8 -121.5
H10 -226.1 165.9 40.6
H11 -74.8 41.1 94.0
H12 -349.0 -126.9 -48.3

# S[C@H]1CC[C@H](C2CC2)CC1

Energy above the relaxed shape: 163.3 kJ/mol

Positions:
S1 -1.503 -0.426 -3.869
C2 -1.256 -0.208 -2.064
C3 -0.750 -1.377 -1.302
C4 -0.677 -1.072 0.189
C5 0.252 -0.037 0.448
C6 0.299 0.344 1.920
C7 1.264 -0.527 2.808
C8 1.640 0.897 2.536
C9 -0.157 1.303 -0.255
C10 -0.342 1.055 -1.761
H11 -0.218 -0.833 -4.086
H12 -2.250 0.166 -1.777
H13 0.166 -1.712 -1.709
H14 -1.494 -2.196 -1.612
H15 -1.684 -0.817 0.551
H16 -0.265 -2.061 0.722
H17 1.276 -0.219 0.097
H18 -0.567 0.541 2.389
H19 1.983 -1.292 2.302
H20 1.048 -0.854 3.847
H21 2.476 1.102 1.794
H22 1.543 1.666 3.285
H23 -1.167 1.683 0.155
H24 0.502 2.069 -0.154
H25 -0.694 1.919 -2.283
H26 0.748 0.780 -2.205

Forces:
S1 97.8 -42.7 46.4
C2 41.9 320.0 -40.7
C3 -295.0 -155.2 -62.6
C4 -67.9 -464.9 -17.0
C5 161.3 498.4 132.2
C6 548.3 -238.0 -14.0
C7 124.7 -102.3 -45.5
C8 -46.6 26.9 -172.1
C9 -367.4 -234.6 -99.8
C10 223.0 -209.1 -81.1
H11 -58.5 19.4 -9.2
H12 -1.7 -67.8 32.4
H13 126.1 -14.6 -28.0
H14 99.4 63.9 104.3
H15 28.0 -22.8 12.3
H16 -121.6 187.9 -80.6
H17 -14.8 -42.3 11.4
H18 -280.1 100.4 136.4
H19 -161.9 130.9 64.7
H20 -19.9 49.3 -85.6
H21 -116.7 -35.8 98.1
H22 0.7 -10.2 20.9
H23 132.2 -65.6 -33.6
H24 208.4 192.5 69.5
H25 -21.4 49.4 -35.4
H26 -217.9 67.4 76.5

# O=C1OC[C@@H]([C@@H]2CO2)[C@@H]1Oc1ccccc1

Energy above the relaxed shape: 137.6 kJ/mol

Positions:
O1 -0.344 -1.627 2.566
C2 0.232 -0.603 2.354
O3 0.952 0.050 3.294
C4 1.510 1.257 2.742
C5 0.665 1.577 1.510
C6 1.402 2.417 0.508
C7 1.333 2.168 -0.930
O8 2.481 1.767 -0.167
C9 0.292 0.183 1.045
O10 -0.927 0.197 0.349
C11 -1.141 -0.769 -0.603
C12 -0.471 -1.985 -0.641
C13 -0.765 -2.887 -1.663
C14 -1.676 -2.447 -2.466
C15 -2.397 -1.372 -2.561
C16 -2.107 -0.460 -1.557
H17 2.548 1.068 2.463
H18 1.470 2.021 3.512
H19 -0.252 2.088 1.812
H20 1.639 3.424 0.833
H21 0.722 1.356 -1.300
H22 1.512 2.984 -1.619
H23 1.099 -0.233 0.430
H24 0.231 -2.257 0.131
H25 -0.247 -3.835 -1.690
H26 -1.946 -3.296 -3.407
H27 -3.149 -1.129 -3.298
H28 -2.619 0.489 -1.493

Forces:
O1 -0.2 -0.3 -0.5
C2 0.4 0.3 -0.1
O3 1.4 1.5 1.1
C4 0.8 0.1 -0.6
C5 -0.6 0.5 0.6
C6 0.6 -2.0 -1.9
C7 3.6 3.6 0.2
O8 -1.9 0.5 -0.6
C9 -1.3 -1.6 -3.4
O10 1.6 6.6 9.0
C11 1.3 -2.6 -1.4
C12 58.2 -1.4 74.8
C13 310.4 14.5 390.8
C14 -252.2 -749.9 -852.9
C15 -151.3 436.7 132.9
C16 -34.4 88.8 21.3
H17 -1.0 0.2 0.7
H18 -0.2 -1.2 -0.4
H19 -0.5 -0.5 0.1
H20 0.2 1.6 0.6
H21 -1.6 -1.7 -0.3
H22 -0.4 -1.8 1.9
H23 -0.5 0.4 0.6
H24 3.2 8.7 9.6
H25 -26.8 5.9 -29.4
H26 70.8 221.1 244.5
H27 16.2 -36.1 -6.5
H28 4.0 7.9 9.4

# CC(=O)N[C@@H]1N[C@H]1c1ccccc1

Energy above the relaxed shape: 812.6 kJ/mol

Positions:
C1 3.586 2.238 -1.825
C2 2.292 1.604 -1.136
O3 1.194 2.313 -1.006
N4 2.394 0.633 -0.478
C5 1.262 -0.108 0.202
N6 1.444 -1.657 0.632
C7 0.270 -0.943 -0.314
C8 -1.069 -0.785 0.538
C9 -1.962 0.316 0.361
C10 -3.148 0.474 0.620
C11 -3.692 -0.811 1.256
C12 -3.070 -2.058 1.370
C13 -1.662 -1.892 0.716
H14 3.158 2.493 -2.684
H15 4.297 1.348 -2.039
H16 3.866 2.922 -1.157
H17 3.343 -0.080 -0.608
H18 1.156 0.446 1.036
H19 0.895 -1.814 1.618
H20 0.406 -1.162 -1.486
H21 -1.258 1.088 -0.154
H22 -3.676 1.351 0.725
H23 -4.831 -0.647 1.626
H24 -3.543 -2.856 1.519
H25 -1.206 -2.867 0.769

Forces:
C1 -125.0 -693.3 96.8
C2 -309.6 1244.6 -441.6
O3 261.1 -154.1 -131.6
N4 426.4 -1554.8 524.4
C5 385.7 -12.2 48.9
N6 -249.6 190.5 -41.3
C7 -42.7 -77.8 -10.0
C8 146.9 191.3 -449.3
C9 1230.2 299.9 -400.0
C10 -707.2 -442.5 435.9
C11 -373.0 108.1 80.6
C12 541.7 1050.4 -422.6
C13 -484.4 -767.6 470.2
H14 -95.5 199.1 -352.4
H15 -66.5 176.7 54.4
H16 152.2 277.5 191.1
H17 -338.8 263.3 48.4
H18 -143.1 166.3 243.3
H19 161.9 99.5 -279.2
H20 -95.0 7.3 282.0
H21 -176.7 -19.9 89.3
H22 -116.7 152.4 -46.3
H23 256.2 -73.3 -73.3
H24 -317.4 -622.8 150.5
H25 78.9 -8.4 -68.2

# CC#CCC(=O)N(C)CBr

Energy above the relaxed shape: 37.0 kJ/mol

Positions:
C1 2.246 0.560 2.912
C2 1.776 -0.071 1.669
C3 1.419 -0.566 0.658
C4 0.932 -1.181 -0.602
C5 0.180 -0.200 -1.497
O6 0.693 0.088 -2.587
N7 -0.966 0.277 -1.055
C8 -1.753 1.053 -1.997
C9 -1.697 -0.249 0.058
Br10 -2.758 -1.835 -0.373
H11 3.029 1.267 2.712
H12 2.610 -0.191 3.626
H13 1.456 1.068 3.429
H14 0.296 -2.041 -0.374
H15 1.798 -1.549 -1.170
H16 -2.514 0.453 -2.496
H17 -1.129 1.503 -2.689
H18 -2.297 1.848 -1.402
H19 -2.360 0.408 0.476
H20 -0.981 -0.585 0.830

Forces:
C1 -2.3 -89.5 -0.5
C2 91.4 131.3 260.5
C3 -115.3 -137.6 -271.2
C4 57.1 0.1 58.3
C5 307.4 -119.2 -136.0
O6 -92.3 2.3 101.1
N7 -267.2 86.1 40.2
C8 -200.7 61.0 197.4
C9 307.1 -184.7 -32.6
Br10 -18.6 -18.3 -14.9
H11 36.3 24.7 -8.1
H12 7.6 11.6 -33.9
H13 -50.7 34.8 5.9
H14 2.1 3.9 2.3
H15 -41.8 21.0 5.8
H16 14.1 -17.1 -0.6
H17 111.0 72.3 -122.7
H18 56.1 -75.8 -70.5
H19 -149.5 175.7 59.9
H20 -51.9 17.2 -40.3

# CC(=O)O/C=C/OCC(=O)O

Energy above the relaxed shape: 92.7 kJ/mol

Positions:
C1 3.132 2.013 0.020
C2 1.825 1.439 0.431
O3 1.115 1.809 1.264
O4 1.600 0.280 -0.305
C5 0.396 -0.336 -0.067
C6 0.229 -1.456 -0.767
O7 -0.950 -2.264 -0.702
C8 -1.848 -1.803 0.228
C9 -2.693 -0.634 -0.308
O10 -2.591 -0.113 -1.443
O11 -3.518 -0.178 0.617
H12 3.432 2.843 0.757
H13 4.020 1.223 0.174
H14 3.164 2.299 -0.948
H15 -0.216 0.184 0.650
H16 0.977 -1.797 -1.433
H17 -1.563 -1.560 1.247
H18 -2.621 -2.636 0.413
H19 -4.024 0.568 0.195

Forces:
C1 298.0 -102.3 459.9
C2 242.5 -223.8 -274.8
O3 -240.7 142.6 265.1
O4 39.7 103.6 23.1
C5 39.0 -30.4 -29.6
C6 -235.6 -41.6 91.7
O7 236.1 93.8 15.2
C8 -334.0 -88.9 -11.2
C9 133.9 125.9 -313.5
O10 -36.7 -162.6 302.7
O11 -115.0 102.3 -6.7
H12 -71.9 -96.7 -134.4
H13 -212.2 135.7 -43.4
H14 -0.4 99.2 -287.7
H15 -29.3 -27.1 -7.0
H16 24.2 -45.2 -50.5
H17 93.6 14.2 -3.4
H18 103.8 94.5 -48.1
H19 65.0 -93.0 52.3

# OC1CC1

Energy above the relaxed shape: 104.2 kJ/mol

Positions:
O1 1.151 -1.083 -0.618
C2 0.278 -0.636 0.242
C3 -0.940 -0.007 -0.482
C4 0.125 0.912 0.302
H5 2.046 -0.914 -0.166
H6 -0.082 -1.239 1.056
H7 -0.859 0.146 -1.562
H8 -1.879 0.011 -0.026
H9 -0.226 1.265 1.405
H10 0.725 1.554 -0.168

Forces:
O1 510.7 -131.8 -61.4
C2 -444.2 345.7 3.6
C3 305.1 168.2 47.7
C4 -431.6 -365.2 483.3
H5 -166.1 -63.0 -141.2
H6 57.8 -14.9 60.4
H7 -11.9 -38.6 43.3
H8 -119.9 -31.2 36.6
H9 71.2 -60.2 -281.4
H10 228.9 190.9 -191.1